## Computed enthalpies of homolysis (gas phase, 298.15 K, machine-learned potential, ±0.5 kcal/mol)

### COCC=CC(=O)CO

bond  radicals formed          enthalpy of homolysis (kcal/mol)
C-O   C[O] + [CH2]C=CC(=O)CO   68.3
C-H   CO[CH]C=CC(=O)CO + [H]   76.3
C-H   COCC=CC(=O)[CH]O + [H]   80.0
C-C   COCC=C[C]=O + [CH2]O     82.7
C-O   [CH3] + [O]CC=CC(=O)CO   84.6
C-O   [CH2]C(=O)C=CCOC + [OH]  90.3
C-H   [CH2]OCC=CC(=O)CO + [H]  97.7
C-C   [CH2]OC + [CH]=CC(=O)CO  98.7
C-C   [CH]=CCOC + O=[C]CO      100.5
O-H   COCC=CC(=O)C[O] + [H]    110.0
C-H   COC[C]=CC(=O)CO + [H]    110.4
C-H   COCC=[C]C(=O)CO + [H]    110.7

### COCC=CC(=O)CS

bond  radicals formed          enthalpy of homolysis (kcal/mol)
C-S   [CH2]C(=O)C=CCOC + [SH]  68.1
C-O   C[O] + [CH2]C=CC(=O)CS   68.2
C-H   CO[CH]C=CC(=O)CS + [H]   76.4
C-C   COCC=C[C]=O + [CH2]S     76.8
C-H   COCC=CC(=O)[CH]S + [H]   80.7
C-O   [CH3] + [O]CC=CC(=O)CS   84.6
S-H   COCC=CC(=O)C[S] + [H]    87.7
C-H   [CH2]OCC=CC(=O)CS + [H]  96.9
C-C   [CH]=CCOC + O=[C]CS      97.7
C-C   [CH2]OC + [CH]=CC(=O)CS  98.4
C-H   COC[C]=CC(=O)CS + [H]    110.3
C-H   COCC=[C]C(=O)CS + [H]    112.4

### COCC=CC(=O)C[N+](=O)[O-]

bond  radicals formed                     enthalpy of homolysis (kcal/mol)
C-N   [CH2]C(=O)C=CCOC + O=[N+][O-]       50.9
C-O   C[O] + [CH2]C=CC(=O)C[N+](=O)[O-]   67.3
C-H   CO[CH]C=CC(=O)C[N+](=O)[O-] + [H]   74.9
C-C   COCC=C[C]=O + [CH2][N+](=O)[O-]     79.7
C-O   [CH3] + [O]CC=CC(=O)C[N+](=O)[O-]   84.9
C-H   COCC=CC(=O)[CH][N+](=O)[O-] + [H]   97.0
C-H   [CH2]OCC=CC(=O)C[N+](=O)[O-] + [H]  98.3
C-C   [CH2]OC + [CH]=CC(=O)C[N+](=O)[O-]  98.4
C-C   [CH]=CCOC + O=[C]C[N+](=O)[O-]      99.0
C-H   COCC=[C]C(=O)C[N+](=O)[O-] + [H]    108.0
C-H   COC[C]=CC(=O)C[N+](=O)[O-] + [H]    110.1

### COCC=CC(=O)Cc1ccccc1

bond  radicals formed                 enthalpy of homolysis (kcal/mol)
C-O   C[O] + [CH2]C=CC(=O)Cc1ccccc1   67.8
C-C   COCC=C[C]=O + [CH2]c1ccccc1     71.1
C-H   CO[CH]C=CC(=O)Cc1ccccc1 + [H]   76.4
C-O   [CH3] + [O]CC=CC(=O)Cc1ccccc1   84.2
C-H   COCC=CC(=O)[CH]c1ccccc1 + [H]   84.6
C-C   [CH2]C(=O)C=CCOC + [c]1ccccc1   96.3
C-H   [CH2]OCC=CC(=O)Cc1ccccc1 + [H]  96.7
C-C   [CH]=CCOC + O=[C]Cc1ccccc1      97.6
C-C   [CH2]OC + [CH]=CC(=O)Cc1ccccc1  98.2
C-H   COC[C]=CC(=O)Cc1ccccc1 + [H]    108.3
C-H   COCC=[C]C(=O)Cc1ccccc1 + [H]    110.3
C-H   COCC=CC(=O)Cc1c[c]ccc1 + [H]    112.6
C-H   COCC=CC(=O)Cc1[c]cccc1 + [H]    112.7
C-H   COCC=CC(=O)Cc1cc[c]cc1 + [H]    112.9